Geometry and vibrations of Cl[C@@H]1CC[C@H](CN[C@H]2CCSC[C@@H]3NCCC[C@H]3C2)CC1, C17H31ClN2S (computed, isolated molecules, Å, at the energy minimum)

Vibrational wavenumbers, cm⁻¹: 15, 24, 39, 65, 72, 91, 100, 144, 165, 190, 197, 215, 217, 241, 255, 274, 286, 315, 344, 346, 363, 370, 390, 418, 432, 439, 468, 475, 481, 514, 554, 588, 605, 628, 665, 712, 721, 732, 764, 792, 805, 814, 823, 843, 866, 877, 903, 907, 921, 925, 945, 954, 970, 977, 1003, 1026, 1050, 1053, 1059, 1065, 1090, 1094, 1101, 1110, 1116, 1121, 1129, 1141, 1145, 1160, 1174, 1178, 1196, 1200, 1212, 1222, 1230, 1242, 1257, 1270, 1276, 1279, 1289, 1293, 1310, 1312, 1321, 1325, 1331, 1334, 1346, 1347, 1354, 1358, 1373, 1378, 1382, 1390, 1392, 1395, 1396, 1401, 1409, 1414, 1420, 1453, 1476, 1487, 1487, 1488, 1490, 1492, 1502, 1504, 1506, 1508, 1517, 1520, 1530, 2955, 2959, 2960, 2979, 2998, 3010, 3014, 3020, 3021, 3030, 3031, 3038, 3039, 3047, 3051, 3058, 3062, 3064, 3067, 3072, 3076, 3081, 3092, 3093, 3096, 3099, 3104, 3104, 3116, 3493, 3514
Zero-point energy: 12.833 eV
Entropy at 298.15 K (vibrations below 60 cm^-1 counted as 60): 617.9 J/(mol K)
Rotational constants (GHz): 0.492, 0.109, 0.098

52
C17H31ClN2S
Cl -3.15 -1.60 -5.31
C -2.21 -0.21 -4.64
C -0.74 -0.59 -4.56
C -0.47 -1.63 -3.48
C -1.00 -1.17 -2.12
C -0.70 -2.24 -1.07
N -1.24 -1.90 0.24
C -0.74 -0.68 0.89
C -1.53 -0.54 2.19
C -1.51 0.84 2.84
S -0.49 1.02 4.33
C 1.01 0.09 3.96
C 1.95 0.67 2.91
N 2.38 2.00 3.34
C 2.79 2.89 2.25
C 3.54 2.08 1.21
C 2.60 1.05 0.56
C 1.42 0.67 1.47
C 0.79 -0.66 1.02
C -2.49 -0.86 -2.21
C -2.77 0.18 -3.29
H -2.36 0.58 -5.37
H -0.39 -0.94 -5.53
H -0.18 0.33 -4.33
H 0.61 -1.82 -3.42
H -0.95 -2.57 -3.75
H -0.47 -0.25 -1.85
H 0.38 -2.43 -1.06
H -1.18 -3.17 -1.38
H -1.12 -2.69 0.87
H -1.03 0.16 0.25
H -2.57 -0.77 1.92
H -1.23 -1.31 2.90
H -2.50 1.09 3.21
H -1.24 1.61 2.11
H 1.54 0.07 4.91
H 0.75 -0.94 3.72
H 2.82 0.01 2.91
H 1.60 2.43 3.84
H 3.43 3.67 2.66
H 1.94 3.38 1.77
H 3.97 2.73 0.45
H 4.37 1.57 1.71
H 2.22 1.42 -0.39
H 3.16 0.14 0.33
H 0.67 1.46 1.39
H 1.11 -1.48 1.67
H 1.19 -0.89 0.03
H -2.86 -0.52 -1.25
H -3.03 -1.78 -2.45
H -3.84 0.38 -3.38
H -2.29 1.13 -3.01